Geometry (computed, isolated molecules, Å, at the energy minimum)

24
C12H10FN
H -2.884 1.111 2.826
C -1.940 -0.862 2.668
C 3.302 1.087 -2.321
N 0.199 1.435 -0.369
C -2.115 0.580 2.279
H 2.386 2.602 -1.100
C 3.141 -0.186 -2.840
H 1.922 -1.929 -3.028
H -5.164 -2.705 2.329
C 1.033 -0.429 -1.752
H -1.610 -0.913 3.708
C -4.244 -2.186 2.428
C 1.174 0.846 -1.198
H 4.188 1.655 -2.562
H 0.135 -1.001 -1.564
F 4.098 -0.687 -3.640
C 2.020 -0.951 -2.580
C -3.196 -1.602 2.540
C -1.432 1.247 1.338
H -1.656 2.290 1.158
C 2.303 1.606 -1.510
H -0.103 -0.354 0.623
H -1.172 -1.350 2.071
C -0.385 0.694 0.496
SMILES: C#CC/C=C\C=N\c1ccc(F)cc1

17
C3H6BF3O2S2
O -2.487 0.866 1.520
H 0.224 0.274 2.804
F 0.693 0.472 -2.683
S -0.290 -1.402 1.281
H 0.376 -2.110 -2.523
C 0.035 0.325 1.726
H 0.949 0.673 1.253
H -1.738 3.106 1.104
C 0.664 -1.620 -1.594
O -0.933 2.598 1.227
H -2.553 -0.082 1.661
H 1.314 -2.281 -1.027
B -1.195 1.288 1.467
F 1.869 0.289 -0.888
C 1.430 -0.374 -1.961
S -0.863 -1.324 -0.671
F 2.504 -0.697 -2.694
SMILES: OB(O)CSSCC(F)(F)F

23
C7H11N5
N -0.111 1.663 3.177
H 0.259 -0.127 4.071
H -0.448 -1.543 -2.329
N 0.161 -1.602 0.009
H -1.774 0.356 -2.937
C 0.562 -1.515 1.411
H 0.792 1.680 -0.716
C 0.082 -0.597 -2.233
H 0.026 -2.278 1.974
H 0.870 -0.582 -2.984
H -1.629 1.836 -0.896
C -0.871 0.599 -2.383
C 0.283 -0.143 1.934
C 0.647 -0.483 -0.804
H 1.628 -1.744 1.487
H -0.853 -1.582 -0.034
H -0.360 1.422 -2.900
H 1.737 -0.509 -0.779
N -0.173 2.033 1.932
N -1.183 0.933 -0.994
C 0.064 0.948 1.143
C 0.121 0.895 -0.337
N 0.168 0.341 3.188
SMILES: C1C[C@@H]2NCc3[nH]nnc3[C@@H]2N1

44
C18H23N3
H 1.497 -1.293 1.410
C -0.313 1.821 1.285
C -2.597 3.137 3.694
C -0.430 -3.691 0.283
H 0.527 1.595 1.929
C 0.967 0.959 -0.697
H 2.266 -0.315 -2.773
H -0.177 -2.961 -1.760
C 0.648 -0.413 -1.335
H 3.123 -2.864 0.597
C -3.699 3.241 1.720
C -0.620 -2.624 -0.823
H -1.357 1.677 -1.933
C -2.581 2.684 1.063
C 2.938 -1.474 -1.068
C 1.575 1.950 -1.691
H 0.016 -4.595 -0.128
H -3.382 2.656 -0.944
H 2.074 -3.401 -0.697
H -0.133 -0.244 -2.085
C -1.395 1.876 -0.870
H -0.601 -0.849 0.359
C 2.374 -2.523 -0.117
H -2.627 3.328 4.759
C 0.105 -1.385 -0.281
H 3.317 -0.620 -0.499
N 0.471 -3.118 1.306
H -4.587 3.499 1.151
H 0.950 2.047 -2.581
C -2.526 2.421 -0.325
C -1.468 2.382 1.875
N -3.726 3.472 3.012
N -1.493 2.618 3.217
H 1.689 0.804 0.109
H -1.671 -2.415 -1.018
H -1.370 -3.978 0.749
H 1.532 -1.889 -2.625
H 2.567 1.637 -2.010
C -0.266 1.562 -0.064
H 3.788 -1.883 -1.615
H -0.093 -2.742 2.056
C 1.163 -2.004 0.650
C 1.861 -1.020 -2.048
H 1.666 2.936 -1.236
SMILES: C[C@@H](c1ccc2cncnc2c1)[C@H]1CCC[C@@H]2NCC[C@H]12